Deprotonation enthalpies, calculated (gas phase, 298.15 K, from a machine-learned potential, ±2 kJ/mol)

O=[N+]([O-])C1CC(Cc2ccccc2)CO1

ion formed	atom	deprotonation enthalpy (kJ/mol)
O=[N+]([O-])[C-]1CC(Cc2ccccc2)CO1	C	1503

NCC(=O)C=CCC(=O)O

ion formed	atom	deprotonation enthalpy (kJ/mol)
NCC(=O)C=CCC(=O)[O-]	O	1395
NCC(=O)C=C[CH-]C(=O)O	C	1396

Nc1ccc2cc(Cl)oc2c1

ion formed	atom	deprotonation enthalpy (kJ/mol)
[NH-]c1ccc2cc(Cl)oc2c1	N	1507

NC(=O)c1ccc2cc[nH]c2c1

ion formed	atom	deprotonation enthalpy (kJ/mol)
NC(=O)c1ccc2cc[n-]c2c1	N	1430
[NH-]C(=O)c1ccc2cc[nH]c2c1	N	1490

COC(=O)C1COC(C(N)=O)C1

ion formed	atom	deprotonation enthalpy (kJ/mol)
COC(=O)C1COC(C([NH-])=O)C1	N	1491
COC(=O)[C-]1COC(C(N)=O)C1	C	1504
COC(=O)C1CO[C-](C(N)=O)C1	C	1571

O=C(O)CCC(O)O

ion formed	atom	deprotonation enthalpy (kJ/mol)
O=C([O-])CCC(O)O	O	1388
O=C(O)[CH-]CC(O)O	C	1473

C=CC(NC=CC)NC(C)=O

ion formed	atom	deprotonation enthalpy (kJ/mol)
C=CC([N-]C(C)=O)NC=CC	N	1466
C=CC([N-]C=CC)NC(C)=O	N	1513
C=CC(NC=CC)NC([CH2-])=O	C	1541

N#CCc1ccnc(C=O)n1

ion formed	atom	deprotonation enthalpy (kJ/mol)
N#C[CH-]c1ccnc(C=O)n1	C	1373

O=C(O)Cc1cc(-c2ccncc2)n[nH]1

ion formed	atom	deprotonation enthalpy (kJ/mol)
O=C([O-])Cc1cc(-c2ccncc2)n[nH]1	O	1357
O=C(O)Cc1cc(-c2ccncc2)n[n-]1	N	1361
O=C(O)[CH-]c1cc(-c2ccncc2)n[nH]1	C	1402

NCCN=CC[N+](=O)[O-]

ion formed	atom	deprotonation enthalpy (kJ/mol)
NCCN=C[CH-][N+](=O)[O-]	C	1394

C=CC1CC(C(C)=O)C(=O)O1

ion formed	atom	deprotonation enthalpy (kJ/mol)
C=CC1C[C-](C(C)=O)C(=O)O1	C	1416
C=CC1CC(C([CH2-])=O)C(=O)O1	C	1489